## Heats of reaction (calculated, gas phase, 298.15 K, ±2 kJ/mol)

reaction	heat of reaction (kJ/mol)	ΔG (kJ/mol)
CCNCC1CC1 + chlorine, ClCl → CCNC(Cl)C1CC1 + hydrogen chloride, Cl	-147.6	-143.5
CCNCCO → C=CNCC + water, O	18.4	-27.6
CCNCF + methane, C → ethane, CC + CNCF	18.5	15.5
CCNCN + methane, C → ethane, CC + CNCN	18.5	15.6
CCNCN(C)C + chlorine, ClCl → CC(Cl)NCN(C)C + hydrogen chloride, Cl	-156.9	-153.3
CCNCNC(C)=O + methane, C → ethane, CC + CCNCNC=O	37.1	36.5
CCNCOC + methane, C → ethane, CC + CNCOC	18.7	15.6
CCNC[N+](=O)[O-] + chlorine, ClCl → CCNC(Cl)[N+](=O)[O-] + hydrogen chloride, Cl	-108.5	-106.2
CN(C)CNCBr + chlorine, ClCl → CN(CCl)CNCBr + hydrogen chloride, Cl	-145.0	-141.8
CN(C)CNCC(=O)O → CNCN(C)C + carbon dioxide, O=C=O	-17.7	-65.9
CN(C)CNCC1CC1 + hydrogen, [H][H] → CC(C)CNCN(C)C	-154.7	-121.2
CN(C)CNCC=O + methane, C → acetaldehyde, CC=O + CNCN(C)C	19.5	9.3